**Proton affinities (computed, gas phase, 298.15 K, machine-learned potential, ±0.02 eV)**

COC(C)=NCO

ion formed: atom | proton affinity (eV)
- COC(C)=[NH+]CO: N | 9.815
- COC(C)=NC[OH2+]: O | 8.524
- C[OH+]C(C)=NCO: O | 8.494

COC(C)=NCOC(C)=O

- COC(C)=[NH+]COC(C)=O: N | 9.903
- COC(C)=NC[OH+]C(C)=O: O | 8.191

COC(C)=NCOC(F)(F)F

- COC(C)=[NH+]COC(F)(F)F: N | 9.592
- C[OH+]C(C)=NCOC(F)(F)F: O | 8.043

COC(C)=NCOc1ccccc1

- COC(C)=[NH+]COc1ccccc1: N | 9.809
- COC(C)=NC[OH+]c1ccccc1: O | 8.662
- C[OH+]C(C)=NCOc1ccccc1: O | 8.143